## Bonds broken and formed (computed, isolated molecules, 298.15 K, bond dissociation enthalpies in kJ/mol, ±3 kJ/mol)

CC(C)(C)COc1cccc(C(N)=O)c1 + C -> CC + CC(C)COc1cccc(C(N)=O)c1: ΔH 22.6 kJ/mol
  broken: C-C in CC(C)(C)COc1cccc(C(N)=O)c1 371.9, C-H in C 438.0
  formed: C-C in CC 376.5, C-H in CC(C)COc1cccc(C(N)=O)c1 410.8